Calculated conformers (gas phase, atoms numbered as in the SMILES, hydrogens last, ±0.1 kcal/mol):

N#CCC/C=C/C(F)(F)F:

| conformer | shape | ΔE (kcal/mol) |
| --- | --- | --- |
| 1 | C2-C3-C4-C5 61°; C3-C4-C5-C6 119°; C5-C6-C7-F8 -122° | 0.00 |
| 2 | C2-C3-C4-C5 179°; C3-C4-C5-C6 118°; C5-C6-C7-F8 120° | 0.10 |
| 3 | C2-C3-C4-C5 -180°; C3-C4-C5-C6 0°; C5-C6-C7-F8 0° | 0.18 |
| 4 | C2-C3-C4-C5 -66°; C3-C4-C5-C6 114°; C5-C6-C7-F8 1° | 0.25 |
| 5 | C2-C3-C4-C5 -67°; C3-C4-C5-C6 0°; C5-C6-C7-F8 -2° | 0.46 |

N#CCC/C=C\C(F)(F)F:

| conformer | shape | ΔE (kcal/mol) |
| --- | --- | --- |
| 1 | C2-C3-C4-C5 60°; C3-C4-C5-C6 106°; C5-C6-C7-F8 -172° | 0.00 |
| 2 | C2-C3-C4-C5 175°; C3-C4-C5-C6 104°; C5-C6-C7-F8 -172° | 0.73 |
| 3 | C2-C3-C4-C5 -63°; C3-C4-C5-C6 113°; C5-C6-C7-F8 -140° | 1.78 |

C#Cc1ccc(OC(F)(F)F)s1:

| conformer | shape | ΔE (kcal/mol) |
| --- | --- | --- |
| 1 | C5-C6-O7-C8 1°; C6-O7-C8-F9 180° | 0.00 |
| 2 | C5-C6-O7-C8 179°; C6-O7-C8-F9 61° | 1.02 |

C[S@@](=O)[C@@H]1C=C1c1ccc(N)cc1:

| conformer | shape | ΔE (kcal/mol) |
| --- | --- | --- |
| 1 | C1-S2-C4-C5 -87°; C5-C6-C7-C8 0°; C9-C10-N11-H21 25° | 0.00 |
| 2 | C1-S2-C4-C5 154°; C5-C6-C7-C8 170°; C9-C10-N11-H21 25° | 0.57 |
| 3 | C1-S2-C4-C5 150°; C5-C6-C7-C8 166°; C9-C10-N11-H21 -158° | 0.59 |